**Geometry of CCO[C@@H](O)[C@@H]1CCC[C@@H]2[C@H]1C[C@@]1([C@@](C)(N)C#N)NCCC[C@H]21, C18H31N3O2, calculated (gas phase, Å, at the energy minimum)**

Rotational constants (GHz): 0.385, 0.199, 0.175

54
CCO[C@@H](O)[C@@H]1CCC[C@@H]2[C@H]1C[C@@]1([C@@](C)(N)C#N)NCCC[C@H]21
H 1.25 -1.25 2.07
H -1.78 3.67 -0.96
C -0.72 0.63 3.26
C -0.90 2.13 0.27
H 1.83 0.23 -1.34
H -1.38 -1.56 -4.52
N 1.13 2.49 -1.38
H -1.47 -1.11 -0.57
H 2.17 0.97 2.52
H -0.69 3.97 1.12
C 1.77 -1.75 -2.10
C -2.21 1.02 3.35
C 1.82 -0.79 -0.93
C 0.63 -0.95 0.01
H 0.45 -3.65 -3.23
H 3.96 -1.08 -0.80
C -0.73 -0.32 -0.44
C 3.11 -1.02 -0.13
H -1.85 -2.69 -3.25
H 0.46 -2.03 0.11
C -3.05 0.24 2.35
H 0.93 -2.53 -4.51
H 3.02 -1.99 0.36
O 0.49 -1.66 -2.69
C 0.92 -0.42 1.44
H 3.95 -0.33 1.72
H 3.90 0.90 0.47
H -2.31 2.08 3.11
C -0.47 0.00 1.90
H -0.63 0.18 -1.40
O 2.78 -1.50 -3.04
H 1.95 -2.78 -1.77
H 0.18 2.82 1.87
H 1.74 1.51 0.91
C 0.25 -2.66 -3.67
H -2.97 -0.84 2.57
H -2.93 2.81 0.10
H -1.42 -3.29 -4.85
H -2.32 2.04 -1.37
C 2.02 0.63 1.49
C 0.26 2.26 -0.65
H -3.11 -0.05 0.32
C -1.19 -2.54 -4.10
H -4.10 0.51 2.45
H -2.60 0.86 4.35
C 3.34 0.08 0.92
H 2.71 -0.57 -3.30
N -0.71 3.01 1.43
C -1.20 0.63 0.69
C -2.07 2.70 -0.54
N -2.65 0.56 0.97
H -0.48 -0.12 4.02
H -0.09 1.49 3.46
H -1.00 -0.96 1.95